Calculated effects of one substituent (gas phase, 298.15 K, from a machine-learned potential, ±0.5 kcal/mol):

Bond dissociation enthalpy

substituent,molecule,product,bond dissociation enthalpy (kcal/mol)
amino,Cc1ccc(N)[nH]1,CC1=CC=C(N)[N]1 + [H],76.4
cyclopropyl,Cc1ccc(C2CC2)[nH]1,CC1=CC=C(C2CC2)[N]1 + [H],85.1
dimethylamino,Cc1ccc(N(C)C)[nH]1,CC1=CC=C(N(C)C)[N]1 + [H],74.5
tert-butyl,Cc1ccc(C(C)(C)C)[nH]1,CC1=CC=C(C(C)(C)C)[N]1 + [H],88.5
fluoro,Cc1ccc(F)[nH]1,CC1=CC=C(F)[N]1 + [H],82.6

Proton affinity

substituent,molecule,product,proton affinity (kcal/mol)
mercapto,COc1ncccc1S,COc1[nH+]cccc1S,218.4
nitro,COc1ncccc1[N+](=O)[O-],COc1[nH+]cccc1[N+](=O)[O-],207.3
methylthio,COc1ncccc1SC,COc1[nH+]cccc1SC,220.5
vinyl,C=Cc1cccnc1OC,C=Cc1ccc[nH+]c1OC,221.8
hydroxymethyl,COc1ncccc1CO,COc1[nH+]cccc1CO,222.9

substituent,molecule,product,proton affinity (kcal/mol)
aminomethyl,NCC1CC(=O)N(c2ccccc2)C1,NCC1CC(=[OH+])N(c2ccccc2)C1,222.7
isopropyl,CC(C)C1CC(=O)N(c2ccccc2)C1,CC(C)C1CC(=[OH+])N(c2ccccc2)C1,220.5
hydroxymethyl,O=C1CC(CO)CN1c1ccccc1,OCC1CC(=[OH+])N(c2ccccc2)C1,223.1
cyano,N#CC1CC(=O)N(c2ccccc2)C1,N#CC1CC(=[OH+])N(c2ccccc2)C1,208.9
trifluoromethyl,O=C1CC(C(F)(F)F)CN1c1ccccc1,[OH+]=C1CC(C(F)(F)F)CN1c1ccccc1,213.8